# Computed conformers (isolated molecules, atoms numbered as in the SMILES, hydrogens last, machine-learned potential, ±0.4 kJ/mol)

## CC(=O)[C@H](O)CC(=O)O

conformer: shape, energy above the lowest (kJ/mol)
- 1: C1-C2-C4-O5 -21°; C2-C4-O5-H14 -68°; C2-C4-C6-C7 65°; C4-C6-C7-O8 10°; C6-C7-O9-H17 -179°; hydrogen bond O5-H···O8 2.08 Å, 0.0
- 2: C1-C2-C4-O5 174°; C2-C4-O5-H14 7°; C2-C4-C6-C7 58°; C4-C6-C7-O8 -41°; C6-C7-O9-H17 179°; hydrogen bond O5-H···O3 1.97 Å, 0.9
- 3: C1-C2-C4-O5 -24°; C2-C4-O5-H14 175°; C2-C4-C6-C7 -177°; C4-C6-C7-O8 -8°; C6-C7-O9-H17 178°; hydrogen bond O5-H···O8 2.09 Å, 1.6
- 4: C1-C2-C4-O5 177°; C2-C4-O5-H14 5°; C2-C4-C6-C7 -83°; C4-C6-C7-O8 -15°; C6-C7-O9-H17 177°; hydrogen bond O5-H···O3 1.96 Å, 4.0
- 5: C1-C2-C4-O5 170°; C2-C4-O5-H14 15°; C2-C4-C6-C7 56°; C4-C6-C7-O8 -129°; C6-C7-O9-H17 -7°; hydrogen bond O5-H···O3 1.96 Å; hydrogen bond O9-H···O5 1.89 Å, 5.5

## CC(=O)OC[C@H](O)C[N+](=O)[O-]

- 1: C1-C2-O4-C5 -176°; C2-O4-C5-C6 -101°; O4-C5-C6-O7 -169°; C5-C6-O7-H18 -179°; C5-C6-C8-N9 -171°; hydrogen bond O7-H···O11 2.05 Å, 0.0
- 2: C1-C2-O4-C5 175°; C2-O4-C5-C6 74°; O4-C5-C6-O7 -92°; C5-C6-O7-H18 39°; C5-C6-C8-N9 -68°; hydrogen bond O7-H···O3 1.87 Å, 0.5
- 3: C1-C2-O4-C5 178°; C2-O4-C5-C6 78°; O4-C5-C6-O7 172°; C5-C6-O7-H18 -73°; C5-C6-C8-N9 53°; hydrogen bond O7-H···O11 2.08 Å, 1.5
- 4: C1-C2-O4-C5 -177°; C2-O4-C5-C6 163°; O4-C5-C6-O7 65°; C5-C6-O7-H18 -79°; C5-C6-C8-N9 63°; hydrogen bond O7-H···O11 2.09 Å, 2.2
- 5: C1-C2-O4-C5 -180°; C2-O4-C5-C6 177°; O4-C5-C6-O7 -61°; C5-C6-O7-H18 52°; C5-C6-C8-N9 -65°, 7.1